Distorted molecules, calculated positions (Å) and forces (eV/Å, ±0.009). Atoms in the order of the SMILES, hydrogens last

C#CC/C=C/S[C@H](C=C)CC#C

Energy above the relaxed shape: 1.898 eV

Positions:
C1 3.002 -2.759 -0.584
C2 2.689 -2.128 -1.600
C3 2.404 -1.289 -2.728
C4 1.212 -0.336 -2.480
C5 0.431 -0.349 -1.490
S6 -0.958 0.552 -1.406
C7 -1.071 0.961 0.494
C8 -1.175 -0.259 1.278
C9 -0.298 -0.810 2.052
C10 -2.229 1.943 0.658
C11 -2.332 2.377 2.071
C12 -2.329 2.735 3.140
H13 3.190 -3.387 0.188
H14 3.235 -0.670 -2.943
H15 2.358 -1.921 -3.565
H16 0.963 0.320 -3.328
H17 0.619 -1.066 -0.630
H18 -0.090 1.484 0.658
H19 -2.119 -0.872 1.141
H20 0.779 -0.284 2.176
H21 -0.332 -1.645 2.575
H22 -2.096 2.815 -0.061
H23 -3.094 1.447 0.320
H24 -2.308 3.185 4.186

Forces:
C1 -1.290 2.556 -4.044
C2 1.178 -1.631 3.169
C3 -1.083 1.232 1.253
C4 3.073 -0.580 -5.267
C5 -0.611 -2.422 5.259
S6 -2.619 1.691 1.377
C7 1.861 1.088 -1.620
C8 -3.327 -1.433 -1.104
C9 5.537 4.567 -0.572
C10 1.142 1.163 -0.186
C11 0.044 -3.151 -10.314
C12 0.064 4.341 11.733
H13 0.467 -1.310 1.755
H14 1.128 0.719 -0.020
H15 -0.857 -0.671 -1.422
H16 0.377 -0.172 0.317
H17 -0.194 0.868 -1.001
H18 -0.886 -0.493 0.155
H19 0.813 1.046 0.061
H20 -2.516 -1.002 -0.286
H21 -0.828 -3.788 2.057
H22 -0.005 -0.903 1.117
H23 -1.375 -0.572 -0.142
H24 -0.093 -1.144 -2.273

C=C=CCC(C)=O

Energy above the relaxed shape: 0.627 eV

Positions:
C1 -0.286 2.974 -1.494
C2 -0.584 1.742 -1.168
C3 -0.943 0.438 -0.921
C4 -0.401 -0.131 0.430
C5 0.232 -1.494 0.210
C6 0.984 -2.064 1.383
O7 0.124 -2.090 -0.837
H8 0.602 3.196 -2.068
H9 -0.924 3.798 -1.203
H10 -1.464 -0.097 -1.512
H11 0.299 0.515 0.962
H12 -1.242 -0.295 1.113
H13 1.242 -3.100 1.193
H14 1.896 -1.485 1.538
H15 0.393 -1.982 2.296

Forces:
C1 -0.002 -0.105 0.088
C2 -1.319 -3.152 -0.176
C3 5.643 7.103 5.443
C4 -0.838 -0.429 -1.271
C5 -0.002 0.054 0.202
C6 0.042 -0.022 0.016
O7 -0.008 -0.029 -0.039
H8 0.045 0.018 0.023
H9 0.021 0.007 0.041
H10 -3.534 -3.620 -4.026
H11 -0.087 0.202 -0.326
H12 0.031 -0.010 0.037
H13 0.007 -0.008 0.006
H14 -0.001 -0.005 0.001
H15 0.004 -0.003 -0.018

CC(C)(C)CC(=O)B(O)O

Energy above the relaxed shape: 0.324 eV

Positions:
C1 -0.585 -1.871 0.590
C2 -0.853 -0.453 0.189
C3 -2.391 -0.351 -0.065
C4 -0.501 0.474 1.340
C5 -0.145 -0.086 -1.082
C6 1.355 -0.002 -0.887
O7 2.090 -1.012 -0.960
B8 2.143 1.356 -0.601
O9 1.424 2.556 -0.564
O10 3.469 1.326 -0.366
H11 -1.113 -2.192 1.497
H12 0.471 -2.019 0.793
H13 -0.826 -2.609 -0.194
H14 -3.006 -0.622 0.785
H15 -2.691 -1.000 -0.893
H16 -2.656 0.674 -0.379
H17 -0.683 1.499 1.073
H18 0.498 0.389 1.639
H19 -1.096 0.251 2.233
H20 -0.361 -0.859 -1.848
H21 -0.498 0.879 -1.423
H22 2.041 3.329 -0.393
H23 3.742 0.357 -0.429

Forces:
C1 0.571 -1.450 0.130
C2 -2.215 -0.178 0.952
C3 0.424 0.640 -0.897
C4 -1.429 -0.013 0.057
C5 0.786 -0.440 -0.860
C6 0.950 -1.330 -0.389
O7 -1.034 1.110 0.110
B8 -0.906 1.748 0.356
O9 1.948 0.206 0.168
O10 0.335 -1.915 -0.202
H11 -0.068 0.376 -0.207
H12 0.264 -0.027 0.067
H13 -0.081 0.429 0.124
H14 0.157 -0.025 0.357
H15 0.150 -0.036 0.075
H16 0.064 -0.289 0.245
H17 -0.083 0.551 -0.127
H18 1.702 -0.179 0.344
H19 -0.044 -0.059 -0.259
H20 0.169 0.449 0.330
H21 -0.098 0.245 -0.145
H22 -1.172 -1.491 -0.306
H23 -0.390 1.678 0.077

C=CC[C@H](O)[C@H](O)CC#N

Energy above the relaxed shape: 0.970 eV

Positions:
C1 0.623 -0.483 -2.729
C2 -0.139 -1.109 -1.832
C3 -1.198 -0.442 -1.014
C4 -1.005 -0.644 0.480
O5 -2.061 0.035 1.133
C6 0.339 -0.154 1.004
O7 0.289 -0.391 2.402
C8 0.533 1.300 0.920
C9 1.747 1.806 1.417
N10 2.684 2.102 2.027
H11 1.368 -1.013 -3.305
H12 0.507 0.576 -2.920
H13 -0.001 -2.174 -1.676
H14 -1.236 0.626 -1.235
H15 -2.179 -0.850 -1.261
H16 -1.051 -1.715 0.708
H17 -1.903 -0.054 2.078
H18 1.140 -0.739 0.544
H19 1.111 -0.095 2.804
H20 -0.305 1.903 1.029
H21 0.708 1.485 -0.363

Forces:
C1 -0.036 -0.026 0.035
C2 0.037 0.025 -0.058
C3 -0.018 0.028 0.010
C4 -0.048 0.148 -0.056
O5 0.019 -0.027 -0.001
C6 -0.232 -0.771 1.246
O7 -0.133 -1.016 0.754
C8 1.113 0.626 -7.420
C9 0.820 0.214 1.663
N10 0.322 0.154 -0.211
H11 0.003 -0.003 0.005
H12 0.005 0.010 0.000
H13 0.000 -0.014 0.004
H14 0.015 -0.006 0.004
H15 -0.007 -0.011 0.000
H16 0.057 0.014 0.012
H17 -0.007 -0.003 -0.009
H18 0.036 0.241 -0.070
H19 -0.036 -0.046 -0.015
H20 -1.470 0.838 1.008
H21 -0.443 -0.373 3.094